# Computed tautomeric equilibria (isolated molecules, 298.15 K, ±0.3 to 0.9 kcal/mol)

tautomer A: tautomer B | ΔH (A to B) (kcal/mol) | ΔG (A to B) (kcal/mol)
CC(C)(COC(O)=C1CCCSC1)c1nncc2[nH]ccc12: CC(C)(COC(=O)C1CCCSC1)c1nncc2[nH]ccc12 | -21.5 | -21.5
CC(C)(COC(O)=C1CCCSC1)c1n[nH]cc2nccc1-2: CC(C)(COC(=O)C1CCCSC1)c1nncc2[nH]ccc12 | -32.0 | -31.6
CC(C)(COC(O)=C1CCCSC1)c1[nH]ncc2nccc1-2: CC(C)(COC(=O)C1CCCSC1)c1nncc2[nH]ccc12 | -31.9 | -31.7
CC(C)(COC(=O)C1CCCSC1)c1n[nH]cc2nccc1-2: CC(C)(COC(=O)C1CCCSC1)c1nncc2[nH]ccc12 | -3.2 | -3.6
N#CC=C(O)c1cccc(C(N)=O)c1: N#CCC(=O)c1cccc(C(N)=O)c1 | -3.8 | -3.8
N#CCC(=O)c1cccc(C(=N)O)c1: N#CCC(=O)c1cccc(C(N)=O)c1 | -12.4 | -12.5
N#CC=C(O)c1cccc(C(=N)O)c1: N#CCC(=O)c1cccc(C(N)=O)c1 | -15.6 | -15.9
CSCN=C(O)NCSC: CSCNC(=O)NCSC | -14.0 | -15.1
CN(C)C1C=C(O)N(C=O)CC1: CN(C)C1CCN(C=O)C(=O)C1 | -15.7 | -16.3
C=NOC(=C)O: C=NOC(C)=O | -22.1 | -22.2
C#CC(COc1ccccc1)N=O: C#CC(COc1ccccc1)=NO | -17.0 | -16.2
C=C(O)c1ccc(Br)nc1: CC(=O)c1ccc(Br)nc1 | -11.8 | -12.2
C=C(O)c1ccnc(CO)n1: CC(=O)c1ccnc(CO)n1 | -7.1 | -8.0
C#CCOC(=O)C(N)=C(C)O: C#CCOC(=O)C(N)C(C)=O | 0.9 | 0.8
C#CCOC(O)C(=N)C(=C)O: C#CCOC(=O)C(N)C(C)=O | -26.8 | -27.7
C#CCOC(O)=C(N)C(=C)O: C#CCOC(=O)C(N)C(C)=O | -28.4 | -29.6
C#CCOC(=O)C(N)C(=C)O: C#CCOC(=O)C(N)C(C)=O | -10.3 | -11.0
CC(=CO)Oc1ccccc1: CC(C=O)Oc1ccccc1 | -4.8 | -5.1
CN(C)CNS(=O)(=O)c1cccc(C(=N)O)c1: CN(C)CNS(=O)(=O)c1cccc(C(N)=O)c1 | -13.1 | -13.3
O=CC1C=C(O)N1: O=CC1CC(=O)N1 | -29.6 | -30.2
O=C1CC(=CO)N1: O=CC1CC(=O)N1 | -8.4 | -7.8
OC=C1CC(O)=N1: O=CC1CC(=O)N1 | -22.5 | -23.1
OC=C1C=C(O)N1: O=CC1CC(=O)N1 | -39.7 | -40.1